Calculated interaction energies (gas phase, molecules kept rigid in the shapes that they have in contact, zero with the same shapes far apart, ±0.4 kJ/mol):

**NC(=O)C=O and pyridine (c1ccncc1), H···N**

distance (Å)  interaction energy (kJ/mol)
1.61          -12.6
1.81          -31.9
2.01          -36.1
2.21          -33.8
2.41          -29.2
2.71          -22.0
3.01          -16.1
3.51          -9.6
4.01          -5.9
5.01          -2.6
6.01          -1.3
8.01          -0.5

**CC(N)(N)O and dimethylamine (CNC), H···N**

distance (Å)  interaction energy (kJ/mol)
1.49          -10.7
1.69          -31.7
1.89          -36.3
2.09          -33.9
2.29          -29.1
2.59          -21.6
2.89          -15.4
3.39          -8.7
3.89          -5.1
4.89          -2.0
5.89          -0.8
7.89          -0.3

**NC(=S)CC=O and chloroform (ClC(Cl)Cl), H···Cl**

distance (Å)  interaction energy (kJ/mol)
2.23          -21.2
2.43          -28.4
2.63          -30.2
2.83          -29.1
3.03          -26.5
3.33          -21.6
3.63          -17.0
4.13          -10.9
4.63          -6.9
5.63          -2.9
6.63          -1.4
8.63          -0.5

**acetate (CC(=O)[O-]) and dimethyl ether (COC), O···H**

distance (Å)  interaction energy (kJ/mol)
1.84          -24.3
2.04          -37.8
2.24          -40.8
2.44          -39.2
2.64          -35.7
2.94          -29.7
3.24          -24.4
3.74          -17.7
4.24          -13.3
5.24          -8.3
6.24          -5.6
8.24          -3.2